Proton affinities of O=C1NC(O)C1OC(F)(F)F (computed, isolated molecules, 298.15 K, ±0.5 kcal/mol)

ion formed,atom,proton affinity (kcal/mol)
OC1NC(=[OH+])C1OC(F)(F)F,O,197.5
O=C1NC([OH2+])C1OC(F)(F)F,O,176.0
O=C1NC(O)C1[OH+]C(F)(F)F,O,168.4